Computed geometry (isolated molecules, Å, at the energy minimum)

23
C8H14S
C 0.2166 -2.0916 -2.6488
H 1.2892 -2.2234 -2.7814
H -0.0938 -1.1406 -3.0736
C -1.2241 1.9719 2.6997
H -1.3218 0.3481 -1.5425
C 0.3979 0.5077 -0.2643
C 0.8933 -0.9679 -0.2203
H 0.3169 -1.7998 1.8041
H 0.0601 1.1533 -2.3055
H 0.8271 1.7988 2.3308
S -0.2125 -2.2130 -0.9038
H -0.8948 2.0007 -1.0901
H -1.1185 2.7927 3.3943
C -0.4874 1.0286 -1.3707
H 1.2807 1.1444 -0.1510
H 1.8976 -1.1568 -0.5985
C 0.7154 -0.9131 1.3145
H -2.2253 1.6113 2.5016
H 1.6450 -0.6191 1.8021
C -0.2319 0.2970 1.1361
H -1.2611 -0.0485 1.0201
H -0.3029 -2.8972 -3.1617
C -0.1657 1.4164 2.1090

Structure: C=C[C@@H]1C[C@@H](SC)[C@H]1C

23
C8H14S
C -0.7058 -0.1045 0.3340
H -2.3974 -1.4405 0.2670
C -0.2121 1.3473 0.4943
C 1.5526 0.8425 2.5959
C -2.1695 -0.4089 0.5366
H -2.4554 -0.2585 1.5778
H 2.3843 0.8256 1.8954
C 0.1577 -1.9164 -2.7663
C -0.1198 -0.0720 -1.1043
H -0.9924 2.0317 0.1535
H 0.9868 1.9056 -1.3430
H -0.0835 -0.7677 0.9409
H 1.3165 -1.7247 -1.0365
H 1.7382 0.7070 -0.2666
S 0.2810 2.0103 2.0869
C 0.7924 1.0947 -0.6456
H 0.6513 -2.8171 -3.1008
H -0.8815 0.2944 -1.7968
C 0.5124 -1.3061 -1.6353
H -0.6378 -1.5244 -3.3866
H 1.1512 -0.1602 2.7227
H -2.7851 0.2465 -0.0812
H 1.9160 1.1956 3.5580

Structure: C=C[C@@H]1C[C@H](SC)[C@H]1C

35
C12H17N5O
H -2.6625 0.6897 3.1677
H -1.2327 2.4734 1.2217
O -1.2401 0.1976 -4.9673
H 0.8912 1.5753 2.2967
C -1.5620 1.4521 1.4244
N -1.8280 -0.4479 -2.8230
C 1.5664 -0.4156 1.9075
H 2.7284 -1.0217 -1.3076
H -0.7638 -0.6329 3.5696
C 0.1670 -0.2167 -1.3577
H -0.8549 -0.5449 1.0731
N 0.6850 -1.5400 -1.0186
H -2.4913 1.2946 0.8771
C 1.8251 -0.0692 0.4209
H -1.8104 2.1849 3.4756
H 2.6658 0.6188 0.3431
H 2.4146 -2.1451 0.0291
H -1.9867 -0.3339 -0.8296
C -1.0139 -0.5779 -3.9201
H 0.6570 1.6571 -0.3627
N -0.0866 -1.4721 -4.1347
C -1.2956 -0.3324 -1.6662
H 2.4716 -0.3355 2.5078
H 1.1898 -1.4387 1.9900
N -0.3177 -0.2813 -5.9460
C 0.4674 0.5619 2.2794
H 0.6836 0.2158 -2.2272
H 0.7025 -2.1295 -1.8431
C -1.7415 1.2304 2.9563
C -0.5026 0.4193 3.4391
N 0.3062 -1.2296 -5.4266
C 2.0304 -1.2738 -0.4997
H -0.1154 0.7848 4.3884
C 0.5042 0.6071 -0.1091
C -0.4506 0.4759 1.0717

Structure: C(=N/c1nnno1)/[C@@H]1NC[C@@H]2C[C@@H]3CCC[C@H]3[C@@H]21

35
C12H17N5O
H 2.2439 0.1463 1.1587
H 0.7670 -1.5648 0.8008
H 2.1538 -2.7538 -0.6719
C 0.6282 -1.3558 -1.2954
H -1.2932 1.6865 -0.1970
C 1.8474 0.0879 0.1468
C 0.5604 -0.7426 0.1083
N 1.0125 1.8170 2.4643
H -3.7317 -0.8680 -1.4679
N 2.0332 3.3973 3.5643
C -1.6565 0.9294 0.5000
C -1.5896 -0.9060 -0.9810
H -0.9253 -2.4277 -2.4458
O 2.2585 3.5973 2.1821
C 2.0495 -1.8670 -1.3059
H -3.7184 0.4214 1.0574
C -3.1239 0.5179 0.1506
C 1.6125 2.5925 1.6023
H -0.7872 -2.9282 -0.7461
H 0.6033 -0.5381 -2.0249
C -0.9282 -0.3918 0.3051
H -1.5687 1.3302 1.5064
C -0.7137 -2.0826 -1.4351
N 1.3144 2.3792 3.6794
H -1.4374 -0.1231 -1.7366
H -3.3266 -1.6720 0.0485
C -3.0589 -0.8460 -0.6124
H 3.6150 -0.9084 -0.3007
N 1.5885 2.5832 0.2304
H -1.2794 -1.0393 1.1157
H 2.4401 -2.0919 -2.2964
H 1.6021 1.5430 -1.4838
N 2.7473 -0.6744 -0.7571
C 1.6632 1.4722 -0.4009
H -3.6021 1.2801 -0.4622

Structure: C(=N/c1nnno1)/[C@@H]1NC[C@H]2C[C@H]3CCC[C@@H]3[C@@H]21

33
C10H10BrClFN3O6S
O -0.8761 -0.9892 -2.9304
O 2.3242 -1.1629 -1.5202
C -3.5323 0.0314 -0.6273
C -2.6373 -0.4992 -0.0183
C 1.1380 3.0596 -0.0001
Br -4.8618 0.8203 -1.5134
N 0.6545 -1.5942 2.9369
C -1.5218 -1.1765 0.6095
H -0.2003 -1.6295 3.4603
S -0.7997 -2.3664 -0.6472
H 1.7844 3.8132 0.4551
C 1.1929 -1.0429 -2.1703
F -1.9674 -2.0796 1.5510
C 0.7318 -0.9363 1.7795
H 2.1574 -1.2097 -0.5553
H -1.1023 1.4497 0.0742
H 0.2116 2.5484 1.8563
H 2.0973 2.9803 -1.7050
O 1.8231 2.3591 -1.0292
H 0.2529 3.5640 -0.4017
C -0.1721 0.9880 0.4061
C -0.5349 -0.1879 1.3031
H 0.3350 0.6027 -0.4732
Cl -1.4434 0.4459 2.7254
O 0.2702 -3.0504 0.0002
N -0.0039 -0.3888 -3.8503
C 0.7276 2.0395 1.0420
N 1.1725 -0.4266 -3.4034
O 1.7443 -0.9083 1.0949
H 1.6272 1.5742 1.4433
C -0.1009 -1.3990 -1.9039
H 1.4309 -2.1762 3.1962
O -1.9216 -3.0527 -1.1848

Structure: NC(=O)[C@@](Cl)(CCCO)[C@@](F)(C#CBr)S(=O)(=O)c1onnc1O